## Conformers of O[C@@H]1C[C@@H]2CCCN[C@H]2[C@@H](S[C@@H]2CCc3ccccc3C2)C1, computed (gas phase, atoms numbered as in the SMILES, hydrogens last, machine-learned potential, ±0.1 kcal/mol)

{"conformer": "1", "shape": "H23-O1-C2-C3 -178°; C9-C10-S11-C12 -103°; C10-S11-C12-C13 -77°; O1 on C2 equatorial; C5 on C4 equatorial; N8 on C9 equatorial; S11 on C10 axial; C3 on C4 equatorial; C10 on C9 equatorial", "energy_above_the_lowest_kcal_per_mol": 0.00}
{"conformer": "2", "shape": "H23-O1-C2-C3 -61°; C9-C10-S11-C12 -115°; C10-S11-C12-C13 -71°; O1 on C2 equatorial; C5 on C4 equatorial; N8 on C9 equatorial; S11 on C10 axial; C3 on C4 equatorial; C10 on C9 equatorial", "energy_above_the_lowest_kcal_per_mol": 0.20}
{"conformer": "3", "shape": "H23-O1-C2-C3 -60°; C9-C10-S11-C12 -123°; C10-S11-C12-C13 -170°; O1 on C2 equatorial; C5 on C4 equatorial; N8 on C9 equatorial; S11 on C10 axial; C3 on C4 equatorial; C10 on C9 equatorial", "energy_above_the_lowest_kcal_per_mol": 1.20}
{"conformer": "4", "shape": "H23-O1-C2-C3 -61°; C9-C10-S11-C12 -171°; C10-S11-C12-C13 179°; O1 on C2 equatorial; C5 on C4 equatorial; N8 on C9 equatorial; S11 on C10 axial; C3 on C4 equatorial; C10 on C9 equatorial", "energy_above_the_lowest_kcal_per_mol": 1.38}
{"conformer": "5", "shape": "H23-O1-C2-C3 60°; C9-C10-S11-C12 -167°; C10-S11-C12-C13 -103°; O1 on C2 equatorial; C5 on C4 equatorial; N8 on C9 equatorial; S11 on C10 axial; C3 on C4 equatorial; C10 on C9 equatorial", "energy_above_the_lowest_kcal_per_mol": 2.05}